# Enthalpies of isomers of C6H13N3O3 (computed, isolated molecules, 298.15 K, ±0.02 eV)

| isomer | relative enthalpy (eV) |
| --- | --- |
| CN(C)[C@@H]1CO[C@H](N[N+](=O)[O-])C1 | 4.407 |
| CN(C)COC(=O)[C@@H](N)C(N)=O | 0.000 |